Electron affinities of radicals, computed (gas phase, 298.15 K, from a machine-learned potential, ±0.5 kcal/mol)

radical	anion	electron affinity (kcal/mol)
C=CCNC(=O)[C](N)OC	C=CCNC(=O)[C-](N)OC	20.2
[NH]CCC=NCF	[NH-]CCC=NCF	25.1
C=CCNC(=O)C([NH])OC	C=CCNC(=O)C([NH-])OC	42.7
CC(=O)S[CH]S(C)=O	CC(=O)S[CH-]S(C)=O	50.4
[CH2]C(=O)SCS(C)=O	[CH2-]C(=O)SCS(C)=O	64.1
C=CC[N]C(=O)C(N)OC	C=CC[N-]C(=O)C(N)OC	70.8
CCc1cc(C#N)oc1C([NH])=O	CCc1cc(C#N)oc1C([NH-])=O	81.9